Isomers (computed, gas phase, 298.15 K)

C4H8O3S2 (±1.7 kJ/mol)

isomer               ΔH relative to the lowest isomer listed (kJ/mol)
CC(=O)SCS(C)(=O)=O   0.0
CS(=O)(=O)CC(=O)CS   27.6
C[S@@](=O)COC(=O)CS  63.6
CS(=O)(=O)O/C=C\CS   76.1
CS(=O)(=O)/C=C/OCS   121.3
CS(=O)(=O)CO/C=C\S   130.0

C12H12N2O (±3 kJ/mol)

isomer                         ΔH relative to the lowest isomer listed (kJ/mol)
CC(=O)Nc1cccc2ccc(N)cc12       0.0
NC(=O)c1cccc2cc(C3CC3)[nH]c12  61.7
CC(=O)N/C=C(\C)c1ccc(C#N)cc1   85.7
COc1ccnc(Cc2ccccc2)n1          95.6
Nc1ccc(-c2ncccc2CO)cc1         96.6
CN(C)c1ccc2ccc(C=O)nc2c1       123.7
CN/C(=C/c1ccccc1)c1ccon1       281.2
CC#CC[C@@](N)(C#N)Oc1ccccc1    299.8

C18H31NS2 (±1.3 kJ/mol)

isomer                                                  ΔH relative to the lowest isomer listed (kJ/mol)
C1CC[C@@H]2S[C@@H](NC[C@]34CCCC[C@@H]3CCSC4)C[C@H]2C1   0.0
C1CC[C@@H]2S[C@@H](NC[C@@]34CCCC[C@H]3CCSC4)C[C@H]2C1   17.4
C1CC[C@@H]2S[C@@H](NC[C@@]34CCCC[C@@H]3CCSC4)C[C@H]2C1  36.1
C1CC[C@@H]2S[C@@H](NC[C@@]34CCCC[C@H]3CCSC4)C[C@@H]2C1  40.6

C11H12F3N (±1 kJ/mol)

isomer                      ΔH relative to the lowest isomer listed (kJ/mol)
CN(/C=C/c1ccccc1)CC(F)(F)F  0.0
CN(/C=C\c1ccccc1)CC(F)(F)F  15.5

C8H10O4 (±0.9 kJ/mol)

isomer                    ΔH relative to the lowest isomer listed (kJ/mol)
CC(=O)CC(=O)/C=C/CC(=O)O  0.0
CC(=O)CC(=O)/C=C\CC(=O)O  5.2

C10H21N (±0.9 kJ/mol)

isomer                         ΔH relative to the lowest isomer listed (kJ/mol)
CC(C)(C)[C@@H]1CC[C@@H](CN)C1  0.0
CC(C)(C)[C@@H]1CC[C@H](CN)C1   0.7